# Computed bonds broken and formed (isolated molecules, 298.15 K, bond dissociation enthalpies in kJ/mol, ±2 kJ/mol)

COc1nccc(O)n1 + water, O -> Oc1ccnc(O)n1 + methanol, CO; broken C-O in COc1nccc(O)n1 453.2, O-H in water, O 496.4; formed C-O in Oc1ccnc(O)n1 496.8, O-H in methanol, CO 438.1; ΔH 949.6 - 934.9 = 14.7 kJ/mol